Distorted molecules, calculated positions (Å), relaxed positions (Å), forces (eV/Å, ±0.009) and work on the way back, half of force times distance (eV). Atoms in the order of the SMILES, hydrogens last

## COC(=O)CC(=O)SCB(O)O

C1: at (1.77, 0.92, -1.92); relaxed (1.78, 0.93, -1.94); force (0.36, -0.64, -1.44); work (0.01)
O2: at (1.85, 0.83, -0.53); relaxed (1.85, 0.82, -0.51); force (-0.34, -0.31, 1.05); work (0.01)
C3: at (1.23, -0.25, -0.01); relaxed (1.23, -0.25, 0.00); force (1.02, 0.99, 1.69); work (0.01)
O4: at (0.70, -1.09, -0.66); relaxed (0.67, -1.09, -0.66); force (-0.85, -1.15, -1.03); work (0.01)
C5: at (1.35, -0.28, 1.53); relaxed (1.35, -0.28, 1.50); force (-0.14, 0.25, -1.43); work (0.02)
C6: at (0.34, -1.24, 2.13); relaxed (0.35, -1.21, 2.15); force (0.86, -0.19, 1.10); work (0.01)
O7: at (0.70, -2.21, 2.78); relaxed (0.70, -2.19, 2.77); force (-0.52, 0.78, -0.81); work (0.01)
S8: at (-1.38, -0.79, 2.13); relaxed (-1.38, -0.81, 2.13); force (0.12, -0.52, 0.30); work (0.01)
C9: at (-1.56, 0.51, 0.94); relaxed (-1.58, 0.51, 0.90); force (-1.42, 0.36, -0.87); work (0.03)
B10: at (-1.93, 0.04, -0.55); relaxed (-1.94, -0.01, -0.55); force (-0.55, -2.52, 0.60); work (0.07)
O11: at (-2.45, -1.26, -0.80); relaxed (-2.45, -1.24, -0.80); force (0.49, 3.10, -1.52); work (0.03)
O12: at (-1.79, 0.87, -1.59); relaxed (-1.82, 0.88, -1.58); force (-0.06, 0.50, -0.36); work (0.00)
H13: at (2.29, 0.07, -2.42); relaxed (2.24, 0.06, -2.40); force (-0.41, 0.42, 0.40); work (0.01)
H14: at (0.75, 0.99, -2.29); relaxed (0.74, 1.01, -2.25); force (0.00, -0.10, 0.24); work (0.00)
H15: at (2.29, 1.82, -2.17); relaxed (2.33, 1.83, -2.18); force (0.28, 0.59, -0.21); work (0.01)
H16: at (2.36, -0.65, 1.73); relaxed (2.34, -0.65, 1.76); force (-0.25, 0.08, 0.24); work (0.01)
H17: at (1.25, 0.77, 1.85); relaxed (1.25, 0.73, 1.89); force (0.02, -0.54, 0.26); work (0.02)
H18: at (-0.74, 1.19, 0.90); relaxed (-0.73, 1.19, 0.91); force (0.63, 0.52, 0.23); work (0.00)
H19: at (-2.43, 1.11, 1.30); relaxed (-2.42, 1.10, 1.28); force (0.63, -0.35, -0.16); work (0.01)
H20: at (-2.42, -1.79, -0.05); relaxed (-2.39, -1.82, -0.03); force (0.09, -1.26, 1.78); work (0.04)
H21: at (-2.13, 0.47, -2.39); relaxed (-2.12, 0.49, -2.40); force (0.07, 0.00, -0.05); work (0.00)

Sum of the work: 0.32 eV. Energy above the relaxed shape: 0.31 eV

## CC#C/C=C/C=C/C=C/C(C)=O

C1: at (0.88, 4.26, 4.80); relaxed (0.92, 4.28, 4.77); force (-2.67, 2.10, -2.99); work (0.01)
C2: at (0.98, 3.31, 3.69); relaxed (1.01, 3.33, 3.67); force (-0.37, 0.17, 0.35); work (-0.01)
C3: at (1.06, 2.53, 2.77); relaxed (1.08, 2.54, 2.76); force (0.58, -1.02, -1.24); work (0.01)
C4: at (1.23, 1.61, 1.63); relaxed (1.20, 1.63, 1.68); force (-2.14, 1.77, 1.95); work (0.10)
C5: at (0.15, 1.05, 1.08); relaxed (0.16, 0.99, 1.11); force (6.79, -2.27, -3.74); work (0.05)
C6: at (0.30, 0.06, -0.02); relaxed (0.30, 0.07, 0.02); force (-8.36, 1.42, 3.21); work (0.07)
C7: at (-0.81, -0.62, -0.47); relaxed (-0.73, -0.58, -0.56); force (2.90, 0.27, -1.80); work (0.20)
C8: at (-0.57, -1.57, -1.68); relaxed (-0.57, -1.51, -1.65); force (-2.34, 5.22, 7.05); work (0.26)
C9: at (-1.54, -2.08, -2.23); relaxed (-1.60, -2.16, -2.23); force (-7.45, -5.20, -5.21); work (0.43)
C10: at (-1.58, -3.16, -3.43); relaxed (-1.45, -3.12, -3.34); force (16.23, 10.37, 8.01); work (1.62)
C11: at (-0.17, -3.36, -3.85); relaxed (-0.08, -3.40, -3.89); force (3.13, -0.48, -0.75); work (0.17)
O12: at (-2.42, -3.72, -3.77); relaxed (-2.44, -3.66, -3.80); force (-14.85, -8.95, -5.67); work (-0.03)
H13: at (-0.10, 4.20, 5.34); relaxed (-0.07, 4.25, 5.23); force (0.92, 0.11, -0.63); work (0.05)
H14: at (1.64, 4.06, 5.44); relaxed (1.66, 4.06, 5.54); force (2.37, -0.29, 2.23); work (0.14)
H15: at (1.01, 5.33, 4.32); relaxed (1.09, 5.30, 4.42); force (-0.32, -1.92, 1.26); work (0.08)
H16: at (2.18, 1.50, 1.24); relaxed (2.20, 1.44, 1.30); force (1.89, -0.31, -0.65); work (0.01)
H17: at (-0.69, 1.18, 1.49); relaxed (-0.84, 1.18, 1.49); force (-6.39, 0.98, 2.71); work (0.48)
H18: at (1.17, -0.17, -0.34); relaxed (1.31, -0.12, -0.35); force (6.02, -1.44, -2.23); work (0.40)
H19: at (-1.81, -0.29, -0.20); relaxed (-1.74, -0.40, -0.19); force (0.14, -0.50, 0.00); work (0.03)
H20: at (0.34, -1.71, -1.93); relaxed (0.44, -1.68, -2.00); force (6.50, -0.88, -1.82); work (0.38)
H21: at (-2.58, -2.08, -1.95); relaxed (-2.61, -2.01, -1.89); force (-0.21, 1.01, 0.86); work (0.06)
H22: at (0.60, -3.84, -3.19); relaxed (0.57, -3.81, -3.12); force (-1.17, 0.89, 0.83); work (0.06)
H23: at (0.36, -2.45, -4.22); relaxed (0.38, -2.49, -4.27); force (-0.69, -0.38, 0.17); work (0.00)
H24: at (-0.08, -4.12, -4.57); relaxed (-0.17, -4.12, -4.70); force (-0.49, -0.68, -1.87); work (0.14)

Sum of the work: 4.70 eV. Energy above the relaxed shape: 4.36 eV

## c1ccc(C(c2ccccc2)c2ccco2)cc1

C1: at (-0.18, 2.53, 3.13); relaxed (-0.18, 2.53, 3.13); force (-0.02, -0.03, -0.03); work (0.00)
C2: at (-1.04, 1.43, 3.21); relaxed (-1.04, 1.43, 3.21); force (0.02, 0.03, -0.02); work (0.00)
C3: at (-1.26, 0.63, 2.10); relaxed (-1.26, 0.63, 2.10); force (-0.03, -0.01, 0.02); work (0.00)
C4: at (-0.63, 0.91, 0.88); relaxed (-0.63, 0.91, 0.88); force (0.02, 0.05, 0.02); work (0.00)
C5: at (-0.86, -0.02, -0.29); relaxed (-0.86, -0.02, -0.29); force (0.03, 0.00, -0.04); work (0.00)
C6: at (-0.11, -1.33, -0.13); relaxed (-0.11, -1.33, -0.13); force (-0.01, 0.00, -0.01); work (0.00)
C7: at (-0.69, -2.52, -0.56); relaxed (-0.69, -2.52, -0.56); force (-0.03, 0.00, -0.01); work (0.00)
C8: at (-0.01, -3.73, -0.46); relaxed (-0.01, -3.73, -0.46); force (0.02, 0.01, 0.01); work (0.00)
C9: at (1.28, -3.75, 0.07); relaxed (1.28, -3.75, 0.07); force (-0.01, -0.03, -0.01); work (0.00)
C10: at (1.87, -2.57, 0.50); relaxed (1.87, -2.57, 0.50); force (0.01, 0.02, 0.00); work (0.00)
C11: at (1.18, -1.37, 0.41); relaxed (1.18, -1.37, 0.41); force (0.00, 0.00, 0.00); work (0.00)
C12: at (-0.50, 0.60, -1.60); relaxed (-0.50, 0.60, -1.60); force (-0.03, 0.08, -0.04); work (0.00)
C13: at (0.50, 0.37, -2.50); relaxed (0.50, 0.37, -2.50); force (-4.70, 4.79, -0.40); work (0.00)
C14: at (0.33, 1.35, -3.54); relaxed (0.33, 1.35, -3.54); force (-0.04, 0.01, 0.04); work (0.00)
C15: at (-0.75, 2.09, -3.19); relaxed (-0.75, 2.09, -3.19); force (0.00, 0.01, -0.01); work (0.00)
O16: at (-1.27, 1.64, -2.01); relaxed (-1.27, 1.64, -2.01); force (-0.01, 0.01, 0.01); work (0.00)
C17: at (0.22, 2.01, 0.81); relaxed (0.22, 2.01, 0.81); force (0.00, -0.02, -0.02); work (0.00)
C18: at (0.44, 2.82, 1.92); relaxed (0.44, 2.82, 1.92); force (-0.02, -0.02, 0.02); work (0.00)
H19: at (-0.01, 3.15, 3.99); relaxed (-0.01, 3.15, 3.99); force (0.00, 0.02, 0.02); work (0.00)
H20: at (-1.54, 1.20, 4.14); relaxed (-1.54, 1.20, 4.14); force (0.00, -0.01, 0.01); work (0.00)
H21: at (-1.92, -0.22, 2.17); relaxed (-1.92, -0.22, 2.17); force (0.01, 0.01, 0.00); work (0.00)
H22: at (-1.92, -0.25, -0.32); relaxed (-1.92, -0.25, -0.32); force (-0.01, 0.00, 0.00); work (0.00)
H23: at (-1.69, -2.50, -0.98); relaxed (-1.69, -2.50, -0.98); force (0.02, 0.00, 0.01); work (0.00)
H24: at (-0.47, -4.64, -0.80); relaxed (-0.47, -4.64, -0.80); force (0.00, 0.00, 0.00); work (0.00)
H25: at (1.81, -4.69, 0.15); relaxed (1.81, -4.69, 0.15); force (0.00, 0.01, 0.00); work (0.00)
H26: at (2.87, -2.59, 0.92); relaxed (2.87, -2.59, 0.92); force (0.00, 0.00, 0.00); work (0.00)
H27: at (1.64, -0.45, 0.76); relaxed (1.64, -0.45, 0.76); force (0.00, 0.00, 0.00); work (0.00)
H28: at (1.15, -0.31, -2.44); relaxed (1.24, -0.40, -2.43); force (4.80, -4.91, 0.42); work (0.44)
H29: at (0.93, 1.47, -4.42); relaxed (0.93, 1.47, -4.42); force (-0.01, 0.00, 0.00); work (0.00)
H30: at (-1.26, 2.91, -3.64); relaxed (-1.26, 2.91, -3.64); force (-0.01, 0.00, 0.01); work (0.00)
H31: at (0.71, 2.25, -0.13); relaxed (0.71, 2.25, -0.13); force (0.00, 0.00, 0.01); work (0.00)
H32: at (1.10, 3.67, 1.85); relaxed (1.10, 3.67, 1.85); force (0.01, 0.02, 0.00); work (0.00)

Sum of the work: 0.44 eV. Energy above the relaxed shape: 0.39 eV

## C[S@@](=O)/C=C/B(O)O

C1: at (1.27, -0.91, -2.19); relaxed (1.24, -0.98, -2.23); force (-3.16, -3.86, -1.03); work (0.20)
S2: at (0.90, 0.67, -1.76); relaxed (0.88, 0.72, -1.78); force (2.23, 2.27, 1.34); work (0.02)
O3: at (-0.29, 1.12, -2.45); relaxed (-0.39, 1.08, -2.43); force (-1.73, 0.10, -0.46); work (0.08)
C4: at (0.63, 0.36, -0.04); relaxed (0.53, 0.37, -0.07); force (-6.51, 2.09, -1.09); work (0.35)
C5: at (-0.84, 0.72, 0.31); relaxed (-0.69, 0.59, 0.42); force (26.15, -10.40, 20.42); work (3.76)
B6: at (-1.04, 0.30, 1.92); relaxed (-1.08, 0.32, 1.91); force (-4.59, 1.23, -3.81); work (0.12)
O7: at (-0.24, 0.20, 2.92); relaxed (-0.17, 0.28, 2.94); force (4.33, 0.33, 2.39); work (0.19)
O8: at (-2.34, 0.09, 2.29); relaxed (-2.39, 0.11, 2.20); force (2.23, 3.01, -12.71); work (0.55)
H9: at (1.41, -0.93, -3.27); relaxed (1.50, -0.98, -3.29); force (0.59, 0.01, 0.05); work (0.03)
H10: at (2.10, -1.27, -1.61); relaxed (2.08, -1.35, -1.65); force (0.29, -0.34, -0.02); work (0.01)
H11: at (0.25, -1.61, -2.07); relaxed (0.35, -1.58, -2.06); force (2.64, 1.64, 0.09); work (0.16)
H12: at (1.53, 0.07, 0.48); relaxed (1.38, 0.02, 0.51); force (-0.67, 0.02, 0.56); work (0.06)
H13: at (-1.41, 0.94, -0.19); relaxed (-1.44, 0.93, -0.29); force (-18.94, 7.56, -17.61); work (1.13)
H14: at (0.63, 0.61, 2.79); relaxed (0.72, 0.51, 2.67); force (-0.35, -0.46, 0.11); work (0.00)
H15: at (-2.53, -0.12, 3.05); relaxed (-2.53, -0.04, 3.14); force (-2.50, -3.22, 11.77); work (0.40)

Sum of the work: 7.06 eV. Energy above the relaxed shape: 6.04 eV